## Calculated bond dissociation enthalpy by substituent (gas phase, 298.15 K, ±1.9 kJ/mol)

substituent: molecule; product; bond dissociation enthalpy (kJ/mol)
- methoxy: CCCCCCOC; CC[CH]CCCOC + [H]; 413.4
- trifluoromethyl: CCCCCCC(F)(F)F; CC[CH]CCCC(F)(F)F + [H]; 414.5
- aminomethyl: CCCCCCCN; CC[CH]CCCCN + [H]; 413.9
- acetyl: CCCCCCC(C)=O; CC[CH]CCCC(C)=O + [H]; 415.1
- benzyl: CCCCCCCc1ccccc1; CC[CH]CCCCc1ccccc1 + [H]; 412.9
- hydroxymethyl: CCCCCCCO; CC[CH]CCCCO + [H]; 413.5
- ethynyl: C#CCCCCCC; C#CCCC[CH]CC + [H]; 414.1
- formyl: CCCCCCC=O; CC[CH]CCCC=O + [H]; 413.1
- carbamoyl: CCCCCCC(N)=O; CC[CH]CCCC(N)=O + [H]; 413.4
- methoxycarbonyl: CCCCCCC(=O)OC; CC[CH]CCCC(=O)OC + [H]; 414.5
- acetamido: CCCCCCNC(C)=O; CC[CH]CCCNC(C)=O + [H]; 414.4
- tert-butyl: CCCCCCC(C)(C)C; CC[CH]CCCC(C)(C)C + [H]; 413.7
- methylthio: CCCCCCSC; CC[CH]CCCSC + [H]; 413.7
- cyclopropyl: CCCCCCC1CC1; CC[CH]CCCC1CC1 + [H]; 411.8
- methylsulfonyl: CCCCCCS(C)(=O)=O; CC[CH]CCCS(C)(=O)=O + [H]; 414.7
- chloro: CCCCCCCl; CC[CH]CCCCl + [H]; 414.1
- nitro: CCCCCC[N+](=O)[O-]; CC[CH]CCC[N+](=O)[O-] + [H]; 413.1
- mercapto: CCCCCCS; CC[CH]CCCS + [H]; 413.1
- carboxy: CCCCCCC(=O)O; CC[CH]CCCC(=O)O + [H]; 412.4
- acetoxy: CCCCCCOC(C)=O; CC[CH]CCCOC(C)=O + [H]; 414.2
- H: hexane, CCCCCC; CC[CH]CCC + [H]; 413.7
- dimethylamino: CCCCCCN(C)C; CC[CH]CCCN(C)C + [H]; 414.2
- cyano: CCCCCCC#N; CC[CH]CCCC#N + [H]; 414.7
- ethyl: CCCCCCCC; CC[CH]CCCCC + [H]; 411.9
- vinyl: C=CCCCCCC; C=CCCC[CH]CC + [H]; 413.0
- bromo: CCCCCCBr; CC[CH]CCCBr + [H]; 414.2
- isopropyl: CCCCCCC(C)C; CC[CH]CCCC(C)C + [H]; 413.0
- methyl: CCCCCCC; CC[CH]CCCC + [H]; 413.8
- fluoro: CCCCCCF; CC[CH]CCCF + [H]; 414.1